# Proton affinities (calculated, gas phase, 298.15 K, ±2 kJ/mol)

## CC#Cc1ccncc1

ion formed: atom | proton affinity (kJ/mol)
CC#Cc1cc[nH+]cc1: N | 949

## CC(=O)C#CCC(F)F

CC(=[OH+])C#CCC(F)F: O | 825

## CC(=O)C#CCN

CC(=O)C#CC[NH3+]: N | 879
CC(=[OH+])C#CCN: O | 835

## CC(=O)C#CCc1ccc(N)cc1

CC(=O)C#CCc1ccc([NH3+])cc1: N | 884
CC(=[OH+])C#CCc1ccc(N)cc1: O | 864

## CC(=O)CC#CCC(N)=O

CC(=O)CC#CCC(N)=[OH+]: O | 921

## CC(=O)CC#CCC=O

CC(=[OH+])CC#CCC=O: O | 889

## CC(=O)CC#CCCN

CC(=O)CC#CCC[NH3+]: N | 983

## CC(=O)CC#CCCl

CC(=[OH+])CC#CCCl: O | 836

## CC(=O)CC#CCO

CC(=[OH+])CC#CCO: O | 850
CC(=O)CC#CC[OH2+]: O | 843

## CC(=O)CC#CCS(C)(=O)=O

CC(=[OH+])CC#CCS(C)(=O)=O: O | 882
CC(=O)CC#CCS(C)(=O)=[OH+]: O | 882

## CC(=O)CC#CCc1ccc(N)cc1

CC(=O)CC#CCc1ccc([NH3+])cc1: N | 906
CC(=[OH+])CC#CCc1ccc(N)cc1: O | 871